**Conformers of C=CCN(C)/C=C/Br, computed (gas phase, atoms numbered as in the SMILES, hydrogens last, ±0.1 kcal/mol)**

conformer: shape | ΔE (kcal/mol)
- 1: C1-C2-C3-N4 120°; C2-C3-N4-C5 -64°; C3-N4-C6-C7 -148° | 0.00
- 2: C1-C2-C3-N4 -11°; C2-C3-N4-C5 -73°; C3-N4-C6-C7 -157° | 0.37
- 3: C1-C2-C3-N4 -119°; C2-C3-N4-C5 -71°; C3-N4-C6-C7 -149° | 0.79
- 4: C1-C2-C3-N4 121°; C2-C3-N4-C5 -69°; C3-N4-C6-C7 8° | 0.93
- 5: C1-C2-C3-N4 -5°; C2-C3-N4-C5 139°; C3-N4-C6-C7 12° | 1.44